**Conformers, computed (isolated molecules, atoms numbered as in the SMILES, hydrogens last, ±0.1 kcal/mol)**

CO[C@H](NCF)C(=O)O

| conformer | shape | ΔE (kcal/mol) |
| --- | --- | --- |
| 1 | C1-O2-C3-N4 51°; O2-C3-N4-C5 83°; C3-N4-C5-F6 63°; O2-C3-C7-O8 149°; C3-C7-O9-H17 6°; hydrogen bond O9-H···O2 2.07 Å | 0.00 |
| 2 | C1-O2-C3-N4 -147°; O2-C3-N4-C5 74°; C3-N4-C5-F6 64°; O2-C3-C7-O8 141°; C3-C7-O9-H17 -178° | 1.54 |
| 3 | C1-O2-C3-N4 -71°; O2-C3-N4-C5 -52°; C3-N4-C5-F6 -58°; O2-C3-C7-O8 180°; C3-C7-O9-H17 3°; hydrogen bond O9-H···O2 1.95 Å | 1.55 |
| 4 | C1-O2-C3-N4 60°; O2-C3-N4-C5 69°; C3-N4-C5-F6 65°; O2-C3-C7-O8 -14°; C3-C7-O9-H17 177° | 1.80 |

CO[C@H](NN(C)C)C(=O)O

| conformer | shape | ΔE (kcal/mol) |
| --- | --- | --- |
| 1 | C1-O2-C3-N4 -170°; O2-C3-N4-N5 -62°; C3-N4-N5-C6 91°; O2-C3-C8-O9 -99°; C3-C8-O10-H22 9° | 0.00 |
| 2 | C1-O2-C3-N4 -156°; O2-C3-N4-N5 75°; C3-N4-N5-C6 148°; O2-C3-C8-O9 -27°; C3-C8-O10-H22 -9° | 3.11 |
| 3 | C1-O2-C3-N4 -162°; O2-C3-N4-N5 68°; C3-N4-N5-C6 144°; O2-C3-C8-O9 -101°; C3-C8-O10-H22 -178° | 3.20 |
| 4 | C1-O2-C3-N4 -72°; O2-C3-N4-N5 -70°; C3-N4-N5-C6 118°; O2-C3-C8-O9 -114°; C3-C8-O10-H22 11° | 3.40 |

CO[C@H](NO)C(=O)O

| conformer | shape | ΔE (kcal/mol) |
| --- | --- | --- |
| 1 | C1-O2-C3-N4 -70°; O2-C3-N4-O5 -74°; C3-N4-O5-H14 116°; O2-C3-C6-O7 -180°; C3-C6-O8-H15 2°; hydrogen bond O8-H···O2 1.92 Å | 0.00 |
| 2 | C1-O2-C3-N4 -71°; O2-C3-N4-O5 167°; C3-N4-O5-H14 57°; O2-C3-C6-O7 163°; C3-C6-O8-H15 5°; hydrogen bond O5-H···O7 2.05 Å; hydrogen bond O8-H···O2 1.94 Å | 1.60 |
| 3 | C1-O2-C3-N4 60°; O2-C3-N4-O5 85°; C3-N4-O5-H14 -113°; O2-C3-C6-O7 149°; C3-C6-O8-H15 -177° | 1.88 |
| 4 | C1-O2-C3-N4 -150°; O2-C3-N4-O5 81°; C3-N4-O5-H14 -110°; O2-C3-C6-O7 155°; C3-C6-O8-H15 -179° | 2.61 |
| 5 | C1-O2-C3-N4 -166°; O2-C3-N4-O5 -59°; C3-N4-O5-H14 -123°; O2-C3-C6-O7 -147°; C3-C6-O8-H15 5°; hydrogen bond O8-H···O2 2.17 Å | 2.64 |

CO[C@H](NP(C)C)C(=O)O

| conformer | shape | ΔE (kcal/mol) |
| --- | --- | --- |
| 1 | C1-O2-C3-N4 -150°; O2-C3-N4-P5 65°; C3-N4-P5-C6 161°; O2-C3-C8-O9 95°; C3-C8-O10-H22 176° | 0.00 |
| 2 | C1-O2-C3-N4 -66°; O2-C3-N4-P5 136°; C3-N4-P5-C6 -63°; O2-C3-C8-O9 164°; C3-C8-O10-H22 7°; hydrogen bond O10-H···O2 1.88 Å | 0.18 |
| 3 | C1-O2-C3-N4 -164°; O2-C3-N4-P5 70°; C3-N4-P5-C6 162°; O2-C3-C8-O9 -98°; C3-C8-O10-H22 -177° | 0.22 |
| 4 | C1-O2-C3-N4 50°; O2-C3-N4-P5 96°; C3-N4-P5-C6 116°; O2-C3-C8-O9 147°; C3-C8-O10-H22 8°; hydrogen bond O10-H···O2 2.03 Å | 0.73 |
| 5 | C1-O2-C3-N4 -169°; O2-C3-N4-P5 83°; C3-N4-P5-C6 -33°; O2-C3-C8-O9 -112°; C3-C8-O10-H22 180° | 1.11 |

CO[C@H](NS)C(=O)O

| conformer | shape | ΔE (kcal/mol) |
| --- | --- | --- |
| 1 | C1-O2-C3-N4 -68°; O2-C3-N4-S5 152°; C3-N4-S5-H14 64°; O2-C3-C6-O7 162°; C3-C6-O8-H15 7°; hydrogen bond O8-H···O2 1.92 Å | 0.00 |
| 2 | C1-O2-C3-N4 -73°; O2-C3-N4-S5 168°; C3-N4-S5-H14 65°; O2-C3-C6-O7 106°; C3-C6-O8-H15 179° | 0.21 |
| 3 | C1-O2-C3-N4 46°; O2-C3-N4-S5 79°; C3-N4-S5-H14 68°; O2-C3-C6-O7 154°; C3-C6-O8-H15 6°; hydrogen bond O8-H···O2 2.03 Å | 1.80 |
| 4 | C1-O2-C3-N4 -164°; O2-C3-N4-S5 -67°; C3-N4-S5-H14 58°; O2-C3-C6-O7 -1°; C3-C6-O8-H15 179° | 2.05 |

COC[C@H](NOC(C)=O)C(=O)O

| conformer | shape | ΔE (kcal/mol) |
| --- | --- | --- |
| 1 | C1-O2-C3-C4 -177°; O2-C3-C4-N5 -174°; C3-C4-N5-O6 80°; C4-N5-O6-C7 89°; N5-O6-C7-C8 -180°; hydrogen bond O12-H···O2 1.79 Å | 0.00 |
| 2 | C1-O2-C3-C4 -177°; O2-C3-C4-N5 65°; C3-C4-N5-O6 172°; C4-N5-O6-C7 -85°; N5-O6-C7-C8 -176° | 0.60 |
| 3 | C1-O2-C3-C4 -87°; O2-C3-C4-N5 -56°; C3-C4-N5-O6 -53°; C4-N5-O6-C7 -123°; N5-O6-C7-C8 -176°; hydrogen bond O12-H···O9 2.03 Å | 0.95 |
| 4 | C1-O2-C3-C4 -174°; O2-C3-C4-N5 -173°; C3-C4-N5-O6 -62°; C4-N5-O6-C7 -101°; N5-O6-C7-C8 178°; hydrogen bond N5-H···O9 2.04 Å | 1.67 |
| 5 | C1-O2-C3-C4 -169°; O2-C3-C4-N5 -165°; C3-C4-N5-O6 71°; C4-N5-O6-C7 101°; N5-O6-C7-C8 -179°; hydrogen bond N5-H···O9 2.02 Å | 2.22 |